# Conformers (computed, isolated molecules, atoms numbered as in the SMILES, hydrogens last, machine-learned potential, ±0.4 kJ/mol)

## OCc1cnnc(C(F)(F)F)c1Oc1nccnn1

conformer  shape                                                                                                                               energy above the lowest (kJ/mol)
1          H20-O1-C2-C3 -59°; O1-C2-C3-C4 -72°; N6-C7-C8-F9 127°; C7-C12-O13-C14 107°; C12-O13-C14-N15 -169°; hydrogen bond O1-H···N19 2.16 Å  0.00
2          H20-O1-C2-C3 -175°; O1-C2-C3-C4 12°; N6-C7-C8-F9 7°; C7-C12-O13-C14 100°; C12-O13-C14-N15 -175°                                     8.26
3          H20-O1-C2-C3 54°; O1-C2-C3-C4 77°; N6-C7-C8-F9 -126°; C7-C12-O13-C14 -100°; C12-O13-C14-N15 -13°; hydrogen bond O1-H···N15 2.16 Å   8.77
4          H20-O1-C2-C3 179°; O1-C2-C3-C4 4°; N6-C7-C8-F9 128°; C7-C12-O13-C14 98°; C12-O13-C14-N15 1°                                         11.61
5          H20-O1-C2-C3 -65°; O1-C2-C3-C4 -114°; N6-C7-C8-F9 -127°; C7-C12-O13-C14 -95°; C12-O13-C14-N15 -2°                                   12.70

## OCc1cnnc(Cc2ccc3ccccc3n2)c1

conformer  shape                                                                     energy above the lowest (kJ/mol)
1          H20-O1-C2-C3 -67°; O1-C2-C3-C4 168°; N6-C7-C8-C9 -100°; C7-C8-C9-C10 80°  0.00
2          H20-O1-C2-C3 61°; O1-C2-C3-C4 50°; N6-C7-C8-C9 -106°; C7-C8-C9-C10 80°    1.00
3          H20-O1-C2-C3 64°; O1-C2-C3-C4 43°; N6-C7-C8-C9 109°; C7-C8-C9-C10 -81°    1.25
4          H20-O1-C2-C3 63°; O1-C2-C3-C4 44°; N6-C7-C8-C9 107°; C7-C8-C9-C10 -78°    1.28
5          H20-O1-C2-C3 -179°; O1-C2-C3-C4 17°; N6-C7-C8-C9 -104°; C7-C8-C9-C10 77°  3.32

## OCc1cnncc1OC(F)(F)F

conformer  shape                                                                       energy above the lowest (kJ/mol)
1          H14-O1-C2-C3 179°; O1-C2-C3-C4 -2°; C7-C8-O9-C10 -1°; C8-O9-C10-F11 61°     0.00
2          H14-O1-C2-C3 78°; O1-C2-C3-C4 8°; C7-C8-O9-C10 -5°; C8-O9-C10-F11 62°       1.14
3          H14-O1-C2-C3 67°; O1-C2-C3-C4 70°; C7-C8-O9-C10 -87°; C8-O9-C10-F11 -60°    2.42
4          H14-O1-C2-C3 -169°; O1-C2-C3-C4 -101°; C7-C8-O9-C10 4°; C8-O9-C10-F11 179°  6.15

## OCc1cnnn1/C=C/[C@@H]1CN[C@@H]2CC[C@@]23CCN[C@@H]3C1

conformer  shape                                                                      energy above the lowest (kJ/mol)
1          H22-O1-C2-C3 -58°; O1-C2-C3-C4 117°; N6-N7-C8-C9 12°; C8-C9-C10-C11 119°   0.00
2          H22-O1-C2-C3 -58°; O1-C2-C3-C4 119°; N6-N7-C8-C9 9°; C8-C9-C10-C11 -122°   0.12
3          H22-O1-C2-C3 -57°; O1-C2-C3-C4 118°; N6-N7-C8-C9 12°; C8-C9-C10-C11 -126°  4.53
4          H22-O1-C2-C3 -55°; O1-C2-C3-C4 117°; N6-N7-C8-C9 6°; C8-C9-C10-C11 -125°   4.70
5          H22-O1-C2-C3 -180°; O1-C2-C3-C4 119°; N6-N7-C8-C9 17°; C8-C9-C10-C11 121°  5.30

## OCc1cnnn1/C=C/[C@@H]1CN[C@H]2CC[C@@]23CCN[C@@H]3C1

conformer  shape                                                                        energy above the lowest (kJ/mol)
1          H22-O1-C2-C3 -60°; O1-C2-C3-C4 122°; N6-N7-C8-C9 23°; C8-C9-C10-C11 -5°      0.00
2          H22-O1-C2-C3 -57°; O1-C2-C3-C4 117°; N6-N7-C8-C9 11°; C8-C9-C10-C11 119°     1.02
3          H22-O1-C2-C3 -56°; O1-C2-C3-C4 104°; N6-N7-C8-C9 -155°; C8-C9-C10-C11 -111°  3.58
4          H22-O1-C2-C3 -57°; O1-C2-C3-C4 118°; N6-N7-C8-C9 9°; C8-C9-C10-C11 0°        4.16
5          H22-O1-C2-C3 -179°; O1-C2-C3-C4 120°; N6-N7-C8-C9 13°; C8-C9-C10-C11 119°    6.18

## OCc1cnnn1/C=C/[C@@H]1CN[C@H]2CC[C@]23CCN[C@@H]3C1

conformer  shape                                                                                                      energy above the lowest (kJ/mol)
1          H22-O1-C2-C3 55°; O1-C2-C3-C4 -106°; N6-N7-C8-C9 159°; C8-C9-C10-C11 123°                                  0.00
2          H22-O1-C2-C3 -174°; O1-C2-C3-C4 100°; N6-N7-C8-C9 -151°; C8-C9-C10-C11 -113°                               1.41
3          H22-O1-C2-C3 -55°; O1-C2-C3-C4 105°; N6-N7-C8-C9 -156°; C8-C9-C10-C11 5°                                   1.72
4          H22-O1-C2-C3 78°; O1-C2-C3-C4 109°; N6-N7-C8-C9 -20°; C8-C9-C10-C11 131°; hydrogen bond O1-H···N19 1.95 Å  2.65
5          H22-O1-C2-C3 -62°; O1-C2-C3-C4 -8°; N6-N7-C8-C9 15°; C8-C9-C10-C11 119°                                    5.54